Isomers, computed (gas phase, 298.15 K)

C11H12OS (±0.2 kcal/mol):

isomer                          relative enthalpy (kcal/mol)
O=C1[C@@H](S)CC[C@@H]1c1ccccc1  0.8
O=C1[C@H](S)CC[C@@H]1c1ccccc1   0.0

C9H18 (±0.19 kcal/mol):

isomer          relative enthalpy (kcal/mol)
CCC/C=C\CC(C)C  1.0
CCC/C=C/CC(C)C  0.0

C10H8Cl2O (±0.2 kcal/mol):

isomer                     relative enthalpy (kcal/mol)
O=C(/C=C\Cl)Cc1ccc(Cl)cc1  2.9
O=C(/C=C/Cl)Cc1ccc(Cl)cc1  0.0

C11H21N (±0.2 kcal/mol):

isomer                          relative enthalpy (kcal/mol)
CC(C)[C@@H]1CCC[C@@H](C2CC2)N1  1.9
CC(C)[C@@H]1CCC[C@H](C2CC2)N1   0.0

C17H29ClN4 (±0.9 kcal/mol):

isomer                                                        relative enthalpy (kcal/mol)
Cl[C@@H]1C[C@@H]2CCN(/C=C\N3CCC[C@H]4CCCCN[C@@H]43)[C@@H]2N1  18.5
CC[C@@]1(NC)CCC[C@H]2[C@@H](CCC[C@H]2Nc2nc(Cl)c[nH]2)C1       0.0

C12H20N6O4 (±0.3 kcal/mol):

isomer                                                 relative enthalpy (kcal/mol)
CC/C(=N/O)n1cnc([C@@](C(C)=O)(N(C)C)[C@@](N)(O)C=O)n1  0.5
CC/C(=N\O)n1cnc([C@@](C(C)=O)(N(C)C)[C@](N)(O)C=O)n1   0.5
CC/C(=N/O)n1cnc([C@@](C(C)=O)(N(C)C)[C@](N)(O)C=O)n1   0.4
CC/C(=N\O)n1cnc([C@@](C(C)=O)(N(C)C)[C@@](N)(O)C=O)n1  0.0

C17H23NO (±0.3 kcal/mol):

isomer                                 relative enthalpy (kcal/mol)
O=C(N[C@@]12CCCCC[C@@H]1CCC2)c1ccccc1  0.7
O=C(N[C@@]12CCCCC[C@H]1CCC2)c1ccccc1   0.0

C9H10OS (±0.5 kcal/mol):

isomer                         relative enthalpy (kcal/mol)
C#C/C=C\S[C@@H](C=C)[C@H]1CO1  99.1
C=CO[C@@H](C=C)c1cccs1         44.0
CC#Cc1ccc(CCO)s1               41.9
OC[C@@H]1C=C(c2cccs2)C1        39.0
C=C(/C=C/c1ccco1)SC            38.1
S[C@@H]1C[C@H]1Oc1ccccc1       31.9
C=C(/C=C/c1cccs1)CO            29.8
O=C[C@@H]1CC[C@H]1c1cccs1      28.9
CC(=O)c1ccc(C2CC2)s1           21.7
O/C(=C\S)Cc1ccccc1             8.6
CC(=O)Cc1cccc(S)c1             0.2
CSc1cccc(C(C)=O)c1             0.0